Heats of reaction (calculated, gas phase, 298.15 K, ±1.8 to 4 kJ/mol)

reaction: ΔH (kJ/mol)
- CC(C)C1CCCC(C=O)O1 + OO → CC(C)C1CCCC(C(=O)O)O1 + O: -369
- CC(C)C1CCCC(C=O)O1 + CN → CN=CC1CCCC(C(C)C)O1 + O: -16
- CC(C)C1CCCC(C=O)O1 + ClCl → CC(C)C1(Cl)CCCC(C=O)O1 + Cl: -142
- CC(C)C1CCCC(C=O)O1 + C#N → CC(C)C1CCCC(C(O)C#N)O1: -70
- C1CCC(C2CC2)CC1 + [H][H] → CCCC1CCCCC1: -147
- C1CCC(C2CC2)CC1 + ClCl → ClC1CCC(C2CC2)CC1 + Cl: -136
- C1CCC(C2CC2)CC1 + [H][H] → CC(C)C1CCCCC1: -148
- C1CCC(C2CC2)CC1 + ClCl → ClC1(C2CCCCC2)CC1 + Cl: -128
- COC=Cc1ccc(C(F)(F)F)cc1 + C → C=COC + Cc1ccc(C(F)(F)F)cc1: 23
- COC=Cc1ccc(C(F)(F)F)cc1 + Br → COC(Br)Cc1ccc(C(F)(F)F)cc1: -65
- COC=Cc1ccc(C(F)(F)F)cc1 + O[N+](=O)[O-] → COC=Cc1ccc(C(F)(F)F)cc1[N+](=O)[O-] + O: -109
- COC=Cc1ccc(C(F)(F)F)cc1 + Cl → COC(Cl)Cc1ccc(C(F)(F)F)cc1: -58
- CP(C)C(O)S + ClCl → CP(C)C(O)(S)Cl + Cl: -131
- CP(C)C(O)S + ClCl → CP(CCl)C(O)S + Cl: -112
- CP(C)C(O)S → CP(C)C(=O)S + [H][H]: 48